# Computed reaction thermochemistry (isolated molecules, 298.15 K, machine-learned potential, ±2 kJ/mol)

reaction,type,heat of reaction (kJ/mol),Gibbs energy of reaction (kJ/mol)
CC(=C=O)C1OC1Cl + hydrogen chloride (Cl) → CC(=C=O)C1CO1 + chlorine (ClCl),reverse of the chlorination of a saturated carbon,126.4,125.0
CC(=C=O)C(O)CO → CC(=C=O)C1CO1 + water (O),reverse of the opening of the epoxide with water,94.3,49.8
N#CC(O)C1=NCCO1 → O=CC1=NCCO1 + hydrogen cyanide (C#N),reverse of the addition of hydrogen cyanide to the carbonyl group,63.8,17.4
O=CC1=NCC(Cl)O1 + hydrogen chloride (Cl) → O=CC1=NCCO1 + chlorine (ClCl),reverse of the chlorination of a saturated carbon,129.5,124.8
CC(C)OC(=O)C(N)Cl + hydrogen chloride (Cl) → CC(C)OC(=O)CN + chlorine (ClCl),reverse of the chlorination of a saturated carbon,132.7,127.6
2-propanol (CC(C)O) + glycine (NCC(=O)O) → CC(C)OC(=O)CN + water (O),reverse of the hydrolysis of the C(=O)-O bond,-19.0,-13.1
O=C1CC(OCCl)C(=O)N1 + hydrogen chloride (Cl) → COC1CC(=O)NC1=O + chlorine (ClCl),reverse of the chlorination of a saturated carbon,133.9,130.7
COC1C(=O)NC(=O)C1Cl + hydrogen chloride (Cl) → COC1CC(=O)NC1=O + chlorine (ClCl),reverse of the chlorination of a saturated carbon,100.2,97.5
[SiH3]CC(Br)C(Cl)Br → [SiH3]CC=CCl + bromine (BrBr),reverse of the addition of bromine to the C=C bond,97.2,49.3
[SiH3]C(Cl)C=CCl + hydrogen chloride (Cl) → [SiH3]CC=CCl + chlorine (ClCl),reverse of the chlorination of a saturated carbon,107.9,105.6
C=CCPCC(F)F → C#CCPCC(F)F + hydrogen ([H][H]),reverse of the hydrogenation of the C#C bond to C=C,168.3,133.2
C#CCPC(Cl)C(F)F + hydrogen chloride (Cl) → C#CCPCC(F)F + chlorine (ClCl),reverse of the chlorination of a saturated carbon,106.8,104.1
CC(F)(F)F + CC(N)CF → NC(CF)CC(F)(F)F + methane (C),reverse of the exchange of groups with methane,0.4,7.2
NC(Cl)(CF)CC(F)(F)F + hydrogen chloride (Cl) → NC(CF)CC(F)(F)F + chlorine (ClCl),reverse of the chlorination of a saturated carbon,130.8,126.6
C=CC(N)C(=O)OCF → C#CC(N)C(=O)OCF + hydrogen ([H][H]),reverse of the hydrogenation of the C#C bond to C=C,184.8,146.6
C#CC(N)C(=O)OC(F)Cl + hydrogen chloride (Cl) → C#CC(N)C(=O)OCF + chlorine (ClCl),reverse of the chlorination of a saturated carbon,117.6,114.7
CN=C1CCCC1CN + water (O) → NCC1CCCC1=O + methylamine (CN),reverse of the imine formation with methylamine,4.3,-0.3
NCC1CCCC1(O)O → NCC1CCCC1=O + water (O),reverse of the hydration of the carbonyl group,23.4,-26.1
ClCC1COOC1Cl + hydrogen chloride (Cl) → ClCC1COOC1 + chlorine (ClCl),reverse of the chlorination of a saturated carbon,130.7,129.1
CC1COOC1 + chloromethane (CCl) → ClCC1COOC1 + methane (C),reverse of the exchange of groups with methane,-17.1,-11.6
ClCCN1CCCCC1 + hydrogen chloride (Cl) → CCN1CCCCC1 + chlorine (ClCl),reverse of the chlorination of a saturated carbon,118.4,117.6
ethane (CC) + CN1CCCCC1 → CCN1CCCCC1 + methane (C),reverse of the exchange of groups with methane,-13.6,-10.9
CC(=O)NC(Cl)C(C)CS + hydrogen chloride (Cl) → CC(=O)NCC(C)CS + chlorine (ClCl),reverse of the chlorination of a saturated carbon,124.3,124.0
acetic acid (CC(=O)O) + CC(CN)CS → CC(=O)NCC(C)CS + water (O),reverse of the hydrolysis of the C(=O)-N bond,-30.3,-22.6